Enthalpies of homolysis (calculated, gas phase, 298.15 K, ±2 kJ/mol)

N#CC1CCCC(NCC2CCCO2)O1

bond: radicals formed | enthalpy of homolysis (kJ/mol)
- C-C: [CH2]NC1CCCC(C#N)O1 + [CH]1CCCO1 | 340
- C-N: N#CC1CCCC([NH])O1 + [CH2]C1CCCO1 | 369
- C-N: N#CC1CCC[CH]O1 + [NH]CC1CCCO1 | 375
- C-H: N#C[C]1CCCC(NCC2CCCO2)O1 + [H] | 379
- C-H: N#CC1CCCC(N[CH]C2CCCO2)O1 + [H] | 390
- C-H: N#CC1CCCC(NC[C]2CCCO2)O1 + [H] | 391
- C-H: N#CC1CCC[C](NCC2CCCO2)O1 + [H] | 398
- C-H: N#CC1CCCC(NCC2CC[CH]O2)O1 + [H] | 400
- C-H: N#CC1CCCC(NCC2C[CH]CO2)O1 + [H] | 410
- C-H: N#CC1CCCC(NCC2[CH]CCO2)O1 + [H] | 412
- C-H: N#CC1C[CH]CC(NCC2CCCO2)O1 + [H] | 416
- N-H: N#CC1CCCC([N]CC2CCCO2)O1 + [H] | 417
- C-H: N#CC1CC[CH]C(NCC2CCCO2)O1 + [H] | 422
- C-H: N#CC1[CH]CCC(NCC2CCCO2)O1 + [H] | 423
- C-C: [C]#N + [CH]1CCCC(NCC2CCCO2)O1 | 483

N#CC1CCCC(OC(=O)n2ccnn2)C1

- C-H: N#C[C]1CCCC(OC(=O)n2ccnn2)C1 + [H] | 379
- C-O: N#CC1C[CH]CCC1 + [O]C(=O)n1ccnn1 | 394
- C-N: N#CC1CCCC(O[C]=O)C1 + C1=CN=N[N]1 | 410
- C-H: N#CC1C[CH]CC(OC(=O)n2ccnn2)C1 + [H] | 417
- C-H: N#CC1CCC[C](OC(=O)n2ccnn2)C1 + [H] | 419
- C-H: N#CC1[CH]CCC(OC(=O)n2ccnn2)C1 + [H] | 422
- C-H: N#CC1CC[CH]C(OC(=O)n2ccnn2)C1 + [H] | 422
- C-H: N#CC1[CH]C(OC(=O)n2ccnn2)CCC1 + [H] | 429
- C-O: N#CC1CCCC([O])C1 + O=[C]n1ccnn1 | 433
- C-C: [C]#N + O=C(OC1C[CH]CCC1)n1ccnn1 | 498
- C-H: N#CC1CCCC(OC(=O)n2c[c]nn2)C1 + [H] | 504
- C-H: N#CC1CCCC(OC(=O)n2[c]cnn2)C1 + [H] | 512

N#CC1CCCC(OCCC(F)F)C1

- C-O: N#CC1CCCC([O])C1 + [CH2]CC(F)F | 365
- C-O: N#CC1C[CH]CCC1 + [O]CCC(F)F | 367
- C-C: [CH2]OC1CCCC(C#N)C1 + [CH2]C(F)F | 373
- C-H: N#C[C]1CCCC(OCCC(F)F)C1 + [H] | 378
- C-H: N#CC1CCCC(O[CH]CC(F)F)C1 + [H] | 399
- C-H: N#CC1CCC[C](OCCC(F)F)C1 + [H] | 402
- C-C: [CH2]COC1CCCC(C#N)C1 + F[CH]F | 406
- C-H: N#CC1C[CH]CC(OCCC(F)F)C1 + [H] | 416
- C-H: N#CC1[CH]CCC(OCCC(F)F)C1 + [H] | 419
- C-H: N#CC1[CH]C(OCCC(F)F)CCC1 + [H] | 420
- C-H: N#CC1CC[CH]C(OCCC(F)F)C1 + [H] | 422
- C-H: N#CC1CCCC(OCC[C](F)F)C1 + [H] | 427
- C-H: N#CC1CCCC(OC[CH]C(F)F)C1 + [H] | 430
- C-C: [C]#N + FC(F)CCOC1C[CH]CCC1 | 502
- C-F: N#CC1CCCC(OCC[CH]F)C1 + [F] | 511

N#CC1CCCC1(O)NC(=O)c1ncn[nH]1

- C-H: N#C[C]1CCCC1(O)NC(=O)c1ncn[nH]1 + [H] | 386
- C-O: N#CC1CCC[C]1NC(=O)c1ncn[nH]1 + [OH] | 394
- C-H: N#CC1C[CH]CC1(O)NC(=O)c1ncn[nH]1 + [H] | 408
- C-H: N#CC1[CH]CCC1(O)NC(=O)c1ncn[nH]1 + [H] | 412
- C-H: N#CC1CC[CH]C1(O)NC(=O)c1ncn[nH]1 + [H] | 420
- C-N: N#CC1CCC[C]1O + [NH]C(=O)c1ncn[nH]1 | 433
- C-N: N#CC1CCCC1([NH])O + O=[C]c1ncn[nH]1 | 442
- O-H: N#CC1CCCC1([O])NC(=O)c1ncn[nH]1 + [H] | 452
- C-C: N#CC1CCCC1(O)N[C]=O + [c]1ncn[nH]1 | 471
- N-H: N#CC1CCCC1(O)NC(=O)C1=NC=N[N]1 + [H] | 477
- N-H: N#CC1CCCC1(O)[N]C(=O)c1ncn[nH]1 + [H] | 482
- C-C: [C]#N + O=C(NC1(O)[CH]CCC1)c1ncn[nH]1 | 495
- C-H: N#CC1CCCC1(O)NC(=O)c1n[c]n[nH]1 + [H] | 500

N#CC1CCCC1OC(F)(F)F

- C-H: N#C[C]1CCCC1OC(F)(F)F + [H] | 378
- C-O: N#CC1[CH]CCC1 + [O]C(F)(F)F | 405
- C-H: N#CC1C[CH]CC1OC(F)(F)F + [H] | 406
- C-H: N#CC1CC[CH]C1OC(F)(F)F + [H] | 409
- C-H: N#CC1[CH]CCC1OC(F)(F)F + [H] | 411
- C-H: N#CC1CCC[C]1OC(F)(F)F + [H] | 413
- C-O: N#CC1CCCC1[O] + F[C](F)F | 432
- C-C: [C]#N + FC(F)(F)OC1[CH]CCC1 | 486
- C-F: N#CC1CCCC1O[C](F)F + [F] | 536

N#CC1CCCC2CCN(C(=O)N(C=O)CB(O)O)C12

- C-N: N#CC1CCCC2CC[N]C12 + O=[C]N(C=O)CB(O)O | 368
- C-N: N#CC1CCCC2CCN(C(=O)[N]C=O)C12 + [CH2]B(O)O | 379
- C-H: N#CC1CCCC2CCN(C(=O)N([CH]B(O)O)C=O)C12 + [H] | 380
- C-N: N#CC1CCCC2CCN(C(=O)[N]CB(O)O)C12 + [CH]=O | 380
- C-N: N#CC1CCCC2CCN([C]=O)C12 + O=C[N]CB(O)O | 383
- C-H: N#C[C]1CCCC2CCN(C(=O)N(C=O)CB(O)O)C12 + [H] | 384
- C-H: N#CC1CCCC2C[CH]N(C(=O)N(C=O)CB(O)O)C12 + [H] | 387
- C-H: N#CC1CCCC2CCN(C(=O)N([C]=O)CB(O)O)C12 + [H] | 390
- C-H: N#CC1CCC[C]2CCN(C(=O)N(C=O)CB(O)O)C21 + [H] | 403
- C-H: N#CC1CCCC2CCN(C(=O)N(C=O)CB(O)O)[C]12 + [H] | 405
- C-H: N#CC1CC[CH]C2CCN(C(=O)N(C=O)CB(O)O)C12 + [H] | 410
- C-H: N#CC1CCCC2[CH]CN(C(=O)N(C=O)CB(O)O)C12 + [H] | 415
- C-H: N#CC1C[CH]CC2CCN(C(=O)N(C=O)CB(O)O)C12 + [H] | 417
- C-H: N#CC1[CH]CCC2CCN(C(=O)N(C=O)CB(O)O)C12 + [H] | 421
- C-B: [CH2]N(C=O)C(=O)N1CCC2CCCC(C#N)C21 + O[B]O | 423
- O-H: N#CC1CCCC2CCN(C(=O)N(C=O)CB([O])O)C12 + [H] | 480
- C-C: [C]#N + O=CN(CB(O)O)C(=O)N1CCC2CCC[CH]C21 | 509
- B-O: N#CC1CCCC2CCN(C(=O)N(C=O)C[B]O)C12 + [OH] | 623

N#CC1CCCCCN1

- C-H: N#C[C]1CCCCCN1 + [H] | 331
- C-H: N#CC1CCCC[CH]N1 + [H] | 384
- N-H: N#CC1CCCCC[N]1 + [H] | 399
- C-H: N#CC1CC[CH]CCN1 + [H] | 402
- C-H: N#CC1CCC[CH]CN1 + [H] | 403
- C-H: N#CC1C[CH]CCCN1 + [H] | 410
- C-H: N#CC1[CH]CCCCN1 + [H] | 414
- C-C: [C]#N + [CH]1CCCCCN1 | 461

N#CC1CCCCN1C(F)(F)F

- C-H: N#C[C]1CCCCN1C(F)(F)F + [H] | 372
- C-N: N#CC1CCCC[N]1 + F[C](F)F | 402
- C-H: N#CC1CCC[CH]N1C(F)(F)F + [H] | 404
- C-H: N#CC1C[CH]CCN1C(F)(F)F + [H] | 418
- C-H: N#CC1CC[CH]CN1C(F)(F)F + [H] | 421
- C-H: N#CC1[CH]CCCN1C(F)(F)F + [H] | 426
- C-C: [C]#N + FC(F)(F)N1[CH]CCCC1 | 470
- C-F: N#CC1CCCCN1[C](F)F + [F] | 521